Reaction enthalpies from bond strengths (calculated, gas phase, 298.15 K, bond dissociation enthalpies in kcal/mol, ±0.5 kcal/mol):

ON=Cc1cc[nH]n1 + chloromethane (CCl) → methane (C) + ON=Cc1cc(Cl)[nH]n1; broken H-C in ON=Cc1cc[nH]n1 119.7, C-Cl in chloromethane (CCl) 83.6; formed H-C in methane (C) 104.7, C-Cl in ON=Cc1cc(Cl)[nH]n1 100.5; ΔH 203.3 - 205.2 = -1.9 kcal/mol